Reaction thermochemistry (calculated, isolated molecules, 298.15 K, from a machine-learned potential, ±0.6 kcal/mol)

reaction: type; reaction enthalpy (kcal/mol); ΔG (kcal/mol)
N#CCCC=CBr + O -> N#CCCC(O)CBr: addition of water to the C=C bond; -14.0; -2.7
N#CCCC=CBr + Cl -> N#CCCC=CCl + Br: exchange of bromine for chlorine; 1.2; 1.1
N#CCCC=CBr + Cl -> N#CCCCC(Cl)Br: addition of hydrogen chloride to the C=C bond; -12.9; -2.0
N#CCCC=CBr + O -> N#CCCCC(O)Br: addition of water to the C=C bond; -14.0; -2.6
N#CCCC=CBr + ClCl -> N#CCC(Cl)C=CBr + Cl: chlorination of a saturated carbon; -27.3; -26.7
N#CCCC=CBr + ClCl -> N#CC(Cl)CC=CBr + Cl: chlorination of a saturated carbon; -24.0; -23.3
N#CCCC=CBr + C=CC=C -> N#CCCC1CC=CCC1Br: Diels-Alder reaction with 1,3-butadiene; -43.5; -28.2
N#CCCC=CBr + BrBr -> N#CCCC(Br)C(Br)Br: addition of bromine to the C=C bond; -25.3; -13.4
NC(=O)C=CC[SiH3] + O -> NC(=O)C(O)CC[SiH3]: addition of water to the C=C bond; -9.1; 3.1
NC(=O)C=CC[SiH3] + C -> CC=CC[SiH3] + NC=O: exchange of groups with methane; 9.6; 8.0
NC(=O)C=CC[SiH3] + Br -> NC(=O)CC(Br)C[SiH3]: addition of hydrogen bromide to the C=C bond; -14.6; -2.9
NC(=O)C=CC[SiH3] + O -> NC(=O)CC(O)C[SiH3]: addition of water to the C=C bond; -11.0; 1.7
NC(=O)C=CC[SiH3] + [H][H] -> NC(=O)CCC[SiH3]: hydrogenation of the C=C bond; -26.2; -17.0
NC(=O)C=CC[SiH3] + Br -> NC(=O)C(Br)CC[SiH3]: addition of hydrogen bromide to the C=C bond; -13.3; -1.5
NC(=O)C=CC[SiH3] + Cl -> NC(=O)C(Cl)CC[SiH3]: addition of hydrogen chloride to the C=C bond; -12.0; -0.3
NC(=O)C=CC[SiH3] + C -> C=CC(N)=O + CC[SiH3]: exchange of groups with methane; 7.4; 5.5
NC(=O)CC=CC(=O)O -> C=CCC(N)=O + O=C=O: loss of carbon dioxide; -2.1; -13.8
NC(=O)CC=CC(=O)O + C -> CC(N)=O + CC=CC(=O)O: exchange of groups with methane; 2.8; -1.4
NC(=O)CC=CC(=O)O + O -> N + O=C(O)C=CCC(=O)O: hydrolysis of the C(=O)-N bond; 3.0; 2.2
NC(=O)CC=CC(=O)O + CN -> CNC(=O)C=CCC(N)=O + O: condensation of the acid with methylamine; -8.1; -7.5
NC(=O)CC=CC(=O)O + O -> NC(=O)CCC(O)C(=O)O: addition of water to the C=C bond; -10.6; 1.2
NC(=O)CC=CC(=O)O + [H][H] -> NC(=O)CCCC(=O)O: hydrogenation of the C=C bond; -28.1; -20.4
NC(=O)CC=CC(=O)O + C=CC=C -> NC(=O)CC1CC=CCC1C(=O)O: Diels-Alder reaction with 1,3-butadiene; -39.4; -24.0
NC(=O)CC=CC(=O)O + C -> CCC=CC(=O)O + NC=O: exchange of groups with methane; 8.9; 5.9
NC(=O)CC=CC1CC1 + O -> NC(=O)CCC(O)C1CC1: addition of water to the C=C bond; -11.7; 0.3
NC(=O)CC=CC1CC1 + C=CC=C -> NC(=O)CC1CC=CCC1C1CC1: Diels-Alder reaction with 1,3-butadiene; -38.9; -24.0
NC(=O)CC=CC1CC1 + C -> C=CCC(N)=O + CC1CC1: exchange of groups with methane; 6.8; 4.6
NC(=O)CC=CC1CC1 + [H][H] -> CC(C)C=CCC(N)=O: opening of the three-membered ring with hydrogen; -37.2; -29.6
NC(=O)CC=CC1CC1 + Cl -> NC(=O)CC(Cl)CC1CC1: addition of hydrogen chloride to the C=C bond; -15.1; -3.6
NC(=O)CC=CC1CC1 + Cl -> NC(=O)CCC(Cl)C1CC1: addition of hydrogen chloride to the C=C bond; -17.2; -6.3
NC(=O)CC=CC1CC1 + O -> N + O=C(O)CC=CC1CC1: hydrolysis of the C(=O)-N bond; 1.9; 1.9
NC(=O)CC=CC1CC1 + [H][H] -> NC(=O)CCCC1CC1: hydrogenation of the C=C bond; -27.8; -18.8
NC(=O)CC=CC=O + OO -> NC(=O)CC=CC(=O)O + O: oxidation of the C(=O)-H group with hydrogen peroxide; -88.5; -85.6
NC(=O)CC=CC=O + ClCl -> NC(=O)C(Cl)C=CC=O + Cl: chlorination of a saturated carbon; -27.4; -26.1
NC(=O)CC=CC=O + O -> N + O=CC=CCC(=O)O: hydrolysis of the C(=O)-N bond; 1.1; 1.5
NC(=O)CC=CC=O + C -> CC(N)=O + CC=CC=O: exchange of groups with methane; 1.2; -1.5
NC(=O)CC=CC=O + Cl -> NC(=O)CCC(Cl)C=O: addition of hydrogen chloride to the C=C bond; -12.1; -1.2
NC(=O)CC=CC=O + C#N -> N#CC(O)C=CCC(N)=O: addition of hydrogen cyanide to the carbonyl group; -11.0; 1.9
NC(=O)CC=CC=O + C -> C=O + CC=CCC(N)=O: exchange of groups with methane; 11.9; 10.9
NC(=O)CC=CC=O + CO -> COC(O)C=CCC(N)=O: addition of methanol to the carbonyl group; -8.3; 4.7
NC(=O)CC=CCO + O -> NC(=O)CC(O)CCO: addition of water to the C=C bond; -15.0; -3.9
NC(=O)CC=CCO + Cl -> NC(=O)CC(Cl)CCO: addition of hydrogen chloride to the C=C bond; -15.3; -4.9
NC(=O)CC=CCO -> NC(=O)CC=CC=O + [H][H]: loss of hydrogen from the alcohol; 15.5; 5.2
NC(=O)CC=CCO + O -> NC(=O)CCC(O)CO: addition of water to the C=C bond; -12.4; -2.2
NC(=O)CC=CCO + Br -> NC(=O)CC(Br)CCO: addition of hydrogen bromide to the C=C bond; -17.0; -6.8
NC(=O)CC=CCO + C -> CCC=CCO + NC=O: exchange of groups with methane; 9.6; 5.9
NC(=O)CC=CCO + C -> CC(N)=O + CC=CCO: exchange of groups with methane; 3.4; -1.1
NC(=O)CC=CCO + ClCl -> NC(=O)CC=CC(O)Cl + Cl: chlorination of a saturated carbon; -31.3; -32.0
NC(=O)CC=CCl + O -> N + O=C(O)CC=CCl: hydrolysis of the C(=O)-N bond; 1.2; 0.9
NC(=O)CC=CCl + C=CC=C -> NC(=O)CC1CC=CCC1Cl: Diels-Alder reaction with 1,3-butadiene; -43.1; -28.3
NC(=O)CC=CCl + O -> NC(=O)CC(O)CCl: addition of water to the C=C bond; -14.5; -2.7
NC(=O)CC=CCl + Cl -> NC(=O)CCC(Cl)Cl: addition of hydrogen chloride to the C=C bond; -14.0; -3.5
NC(=O)CC=CCl + C -> CC(N)=O + CC=CCl: exchange of groups with methane; 2.2; -1.4
NC(=O)CC=CCl + [H][H] -> NC(=O)CCCCl: hydrogenation of the C=C bond; -30.7; -22.3
NC(=O)CC=CCl + O -> NC(=O)CCC(O)Cl: addition of water to the C=C bond; -17.4; -5.5
NC(=O)CC=CCl + Br -> NC(=O)CC(Br)CCl: addition of hydrogen bromide to the C=C bond; -17.4; -6.8
NC(=O)CC=CO + Cl -> NC(=O)CC(Cl)CO: addition of hydrogen chloride to the C=C bond; -10.8; 0.4
NC(=O)CC=CO + C -> CC(N)=O + CC=CO: exchange of groups with methane; 6.9; 2.5
NC(=O)CC=CO + C=CC=C -> NC(=O)CC1CC=CCC1O: Diels-Alder reaction with 1,3-butadiene; -37.1; -22.2
NC(=O)CC=CO + Br -> NC(=O)CC(Br)CO: addition of hydrogen bromide to the C=C bond; -11.5; -0.7
NC(=O)CC=CO + Br -> NC(=O)CCC(O)Br: addition of hydrogen bromide to the C=C bond; -17.1; -6.1
NC(=O)CC=CO + O -> NC(=O)CC(O)CO: addition of water to the C=C bond; -8.0; 3.2
NC(=O)CC=CO + O -> NC(=O)CCC(O)O: addition of water to the C=C bond; -14.9; -3.6
NC(=O)CC=CO + Cl -> NC(=O)CCC(O)Cl: addition of hydrogen chloride to the C=C bond; -15.3; -4.4